# Bond dissociation enthalpies of NCc1ccccc1, computed (isolated molecules, 298.15 K, ±1.9 kJ/mol)

bond	radicals formed	bond dissociation enthalpy (kJ/mol)
C-N	[NH2] + [CH2]c1ccccc1	306
C-H	N[CH]c1ccccc1 + [H]	336
C-C	[CH2]N + [c]1ccccc1	397
N-H	[NH]Cc1ccccc1 + [H]	418
C-H	NCc1[c]cccc1 + [H]	470
C-H	NCc1c[c]ccc1 + [H]	470
C-H	NCc1cc[c]cc1 + [H]	472